Reaction enthalpies from bond strengths (computed, gas phase, 298.15 K, bond dissociation enthalpies in kJ/mol, ±3 kJ/mol)

CSc1cc2ccc(C(C)C)cc2o1 + CCl (chloromethane) → CSc1cc2ccc(C)cc2o1 + CC(C)Cl; broken C-C in CSc1cc2ccc(C(C)C)cc2o1 422.3, C-Cl in CCl (chloromethane) 349.7; formed C-C in CSc1cc2ccc(C)cc2o1 432.7, C-Cl in CC(C)Cl 356.8; ΔH 772.0 - 789.5 = -17.5 kJ/mol